## Geometry, computed (isolated molecules, Å, at the energy minimum)

33
C10H13BN2O6S
N 1.1675 0.9768 3.0124
H -1.8229 -0.8831 1.6740
H 4.2923 -2.5485 -1.0732
H -4.3076 0.0510 -0.2992
H 2.3807 -1.6740 -2.2161
O -2.5716 -0.8339 1.0539
B -2.4142 -0.0027 0.0115
H 2.5910 -1.1434 2.0158
C -1.0118 0.6466 -0.4857
C 0.2776 -0.1505 -0.2494
O -0.6674 -0.3144 2.8126
O -1.8504 -1.2020 -2.1988
C 0.8982 -0.3182 1.0027
C 2.1061 -1.0093 1.0564
O -3.5145 0.4610 -0.6515
O -1.4791 0.2132 -3.9128
O -1.1154 0.9178 -1.9017
C 0.3579 0.1375 2.3246
H 0.7927 1.3631 3.8617
H 1.8482 1.5174 2.5113
H -3.0455 2.7024 0.7513
H 4.7516 -1.7404 0.4255
S -0.7077 2.2547 0.2942
C 1.9881 -1.3034 -1.2762
C 3.9623 -2.3091 -0.0646
C 2.6784 -1.5359 -0.0941
H -1.7889 -0.5621 -4.3916
C -2.2833 3.1055 0.0924
H -2.6090 3.0428 -0.9412
H 3.8401 -3.2442 0.4814
C -1.5050 -0.1299 -2.6219
H -2.0828 4.1428 0.3510
N 0.8445 -0.6276 -1.3545

Structure: CS[C@](OC(=O)O)(B(O)O)c1ncc(C)cc1C(N)=O